## Geometry and vibrations, computed (gas phase, Å, at the energy minimum)

### O=Cc1nc[nH]n1, C3H3N3O

Frequencies (harmonic, cm-1): 121, 216, 282, 507, 580, 686, 726, 788, 881, 990, 1003, 1013, 1115, 1168, 1302, 1366, 1401, 1473, 1480, 1541, 1778, 2977, 3272, 3668
Zero-point energy: 181.4 kJ/mol
Entropy at 298.15 K (vibrations below 60 cm^-1 counted as 60): 316.2 J/(mol K)
Rotational constants (GHz): 8.710, 2.119, 1.704

10
O=Cc1nc[nH]n1 C3H3N3O
O -2.87 0.22 -0.27
H -1.71 1.34 -1.49
C -0.50 0.14 -0.16
N 0.62 0.62 -0.68
H 2.53 0.15 -0.15
C 0.98 -0.84 0.94
N -0.33 -0.76 0.85
N 1.56 -0.02 0.03
H 1.54 -1.45 1.62
C -1.80 0.60 -0.68

### C=Cc1cccc(NC(=O)C[N+](=O)[O-])c1, C10H10N2O3

Frequencies (harmonic, cm-1): 24, 40, 40, 62, 81, 102, 151, 205, 251, 265, 332, 371, 426, 443, 459, 493, 535, 558, 593, 619, 668, 701, 710, 727, 742, 806, 816, 907, 920, 935, 943, 959, 980, 987, 1007, 1015, 1016, 1080, 1119, 1182, 1189, 1217, 1269, 1284, 1311, 1328, 1342, 1355, 1407, 1462, 1462, 1488, 1515, 1592, 1616, 1644, 1660, 1683, 1760, 3105, 3153, 3161, 3175, 3184, 3206, 3206, 3246, 3258, 3561
Zero-point energy: 503.1 kJ/mol
Entropy at 298.15 K (vibrations below 60 cm^-1 counted as 60): 495.5 J/(mol K)
Rotational constants (GHz): 1.245, 0.306, 0.253

25
C=Cc1cccc(NC(=O)C[N+](=O)[O-])c1 C10H10N2O3
C -0.67 -1.97 0.61
H -0.59 -4.05 0.07
O -1.78 -1.48 0.68
N 0.46 -1.36 0.21
C 1.91 0.36 -0.58
O 1.78 -3.70 0.97
H 1.28 -1.93 0.19
H 3.15 1.96 -1.28
H -0.95 4.19 -1.06
C -0.54 -3.46 0.98
H -3.26 3.81 -0.52
H -2.93 2.05 -0.11
C 1.10 2.58 -1.04
H 2.72 -0.35 -0.54
H -1.41 0.58 0.04
O 0.70 -4.24 2.78
N 0.75 -3.83 1.63
C -0.43 0.89 -0.25
C -1.26 3.21 -0.74
H 1.29 3.60 -1.37
C 2.15 1.66 -1.00
C 0.62 -0.02 -0.21
H -1.33 -3.71 1.66
C -2.55 3.01 -0.44
C -0.19 2.21 -0.67